Isomers of C11H14O (calculated, gas phase, 298.15 K, machine-learned potential, ±2 kJ/mol):

| isomer | enthalpy above the lowest of these (kJ/mol) |
| --- | --- |
| CCC(=O)CCc1ccccc1 | 0 |
| COC/C=C/c1ccc(C)cc1 | 105 |
| CC/C=C(/c1ccco1)C1CC1 | 196 |